## Bond lengths and angles (calculated, gas phase, atoms numbered as in the SMILES, hydrogens last)

### O=C(C[C@H]1CCc2ncncc21)[C@]12CCCCC[C@@H]1NCCCC2

bond	length (Å)
O1=C2	1.214
C2-C3	1.519
C3-C4	1.531
C4-C5	1.547
C5-C6	1.540
C6-C7	1.503
C7:N8	1.329
N8:C9	1.338
C9:N10	1.332
N10:C11	1.341
C11:C12	1.382
C2-C13	1.547
C13-C14	1.545
C14-C15	1.532
C15-C16	1.524
C16-C17	1.522
C17-C18	1.528
C18-C19	1.534
C19-N20	1.471
N20-C21	1.462
C21-C22	1.521
C22-C23	1.528
C23-C24	1.533
C12-C4	1.506
C19-C13	1.555
C12:C7	1.391
C24-C13	1.543

angle	value (degrees)
O1-C2-C3	118.7
O1-C2-C13	121.7
C3-C2-C13	119.4
C2-C3-C4	113.4
C3-C4-C5	110.3
C3-C4-C12	111.1
C5-C4-C12	101.4
C4-C5-C6	105.4
C5-C6-C7	102.1
C6-C7-N8	125.5
C6-C7-C12	110.8
N8-C7-C12	123.7
C7-N8-C9	114.2
N8-C9-N10	127.7

### O=C(C[C@H]1CCc2ncncc21)[C@@]12CCCCC[C@@H]1NCCCC2

bond	length (Å)
O1=C2	1.214
C2-C3	1.524
C3-C4	1.520
C4-C5	1.545
C5-C6	1.537
C6-C7	1.501
C7:N8	1.327
N8:C9	1.339
C9:N10	1.331
N10:C11	1.342
C11:C12	1.382
C2-C13	1.535
C13-C14	1.539
C14-C15	1.533
C15-C16	1.526
C16-C17	1.531
C17-C18	1.529
C18-C19	1.537
C19-N20	1.462
N20-C21	1.457
C21-C22	1.525
C22-C23	1.525
C23-C24	1.532
C12-C4	1.508
C19-C13	1.549
C12:C7	1.394
C24-C13	1.550

angle	value (degrees)
O1-C2-C3	119.7
O1-C2-C13	121.8
C3-C2-C13	118.5
C2-C3-C4	113.7
C3-C4-C5	112.6
C3-C4-C12	115.4
C5-C4-C12	101.8
C4-C5-C6	105.8
C5-C6-C7	102.1
C6-C7-N8	125.5
C6-C7-C12	110.8
N8-C7-C12	123.7
C7-N8-C9	114.3
N8-C9-N10	127.6